## Proton affinities, calculated (isolated molecules, 298.15 K, ±1.9 kJ/mol)

### C=CC1CN1

| ion formed | atom | proton affinity (kJ/mol) |
| --- | --- | --- |
| C=CC1C[NH2+]1 | N | 919 |

### N#CCCC(N)O

| ion formed | atom | proton affinity (kJ/mol) |
| --- | --- | --- |
| N#CCCC([NH3+])O | N | 894 |
| [NH+]#CCCC(N)O | N | 820 |

### C[SiH2]N(C)C

| ion formed | atom | proton affinity (kJ/mol) |
| --- | --- | --- |
| C[SiH2][NH+](C)C | N | 941 |

### NC(=O)CCOC=O

| ion formed | atom | proton affinity (kJ/mol) |
| --- | --- | --- |
| NC(=[OH+])CCOC=O | O | 904 |

### COC[Si](C)(C)C

| ion formed | atom | proton affinity (kJ/mol) |
| --- | --- | --- |
| C[OH+]C[Si](C)(C)C | O | 833 |

### N#CC1CCN(CN)C1

| ion formed | atom | proton affinity (kJ/mol) |
| --- | --- | --- |
| N#CC1CC[NH+](CN)C1 | N | 942 |
| N#CC1CCN(C[NH3+])C1 | N | 934 |
| [NH+]#CC1CCN(CN)C1 | N | 827 |

### CSc1cnc(S)nc1

| ion formed | atom | proton affinity (kJ/mol) |
| --- | --- | --- |
| CSc1cnc(S)[nH+]c1 | N | 904 |
| C[SH+]c1cnc(S)nc1 | S | 802 |
| CSc1cnc([SH2+])nc1 | S | 783 |

### N#CCC=NCC(N)=O

| ion formed | atom | proton affinity (kJ/mol) |
| --- | --- | --- |
| N#CCC=[NH+]CC(N)=O | N | 898 |
| N#CCC=NCC(N)=[OH+] | O | 888 |
| [NH+]#CCC=NCC(N)=O | N | 780 |

### O=C(Br)CCCl

| ion formed | atom | proton affinity (kJ/mol) |
| --- | --- | --- |
| [OH+]=C(Br)CCCl | O | 754 |

### C#CC(C=C)SC#N

| ion formed | atom | proton affinity (kJ/mol) |
| --- | --- | --- |
| C#CC(C=C)SC#[NH+] | N | 810 |
| C#CC(C=C)[SH+]C#N | S | 707 |

### CC(=S)c1cccs1

| ion formed | atom | proton affinity (kJ/mol) |
| --- | --- | --- |
| CC(=[SH+])c1cccs1 | S | 881 |